# Computed conformers of CC(=O)O[C@@](N)(C#N)CP(C)C (gas phase, atoms numbered as in the SMILES, hydrogens last, machine-learned potential, ±0.004 eV)

conformer	shape	energy above the lowest (eV)
1	C1-C2-O4-C5 173°; C2-O4-C5-N6 65°; O4-C5-N6-H16 -64°; O4-C5-C9-P10 -32°; C5-C9-P10-C11 -178°; hydrogen bond N6-H···O3 2.28 Å	0.000
2	C1-C2-O4-C5 178°; C2-O4-C5-N6 -60°; O4-C5-N6-H16 84°; O4-C5-C9-P10 82°; C5-C9-P10-C11 -71°	0.046
3	C1-C2-O4-C5 -179°; C2-O4-C5-N6 -62°; O4-C5-N6-H16 77°; O4-C5-C9-P10 -62°; C5-C9-P10-C11 161°; hydrogen bond N6-H···O3 2.24 Å	0.052
4	C1-C2-O4-C5 179°; C2-O4-C5-N6 -60°; O4-C5-N6-H16 -164°; O4-C5-C9-P10 61°; C5-C9-P10-C11 88°; hydrogen bond N6-H···O3 2.21 Å	0.057
5	C1-C2-O4-C5 -180°; C2-O4-C5-N6 57°; O4-C5-N6-H16 -65°; O4-C5-C9-P10 180°; C5-C9-P10-C11 33°; hydrogen bond N6-H···O3 2.24 Å	0.114